Computed positions (Å), relaxed molecules. Atoms in the order of the SMILES, hydrogens last

atom,x (Å),y (Å),z (Å)
C1,-1.351,1.038,-0.648
C2,-0.613,1.512,0.323
C3,0.871,1.756,0.211
C4,1.659,0.875,1.151
C5,1.633,-0.513,0.997
C6,2.352,-1.335,1.853
C7,3.106,-0.781,2.886
C8,3.134,0.597,3.051
C9,2.414,1.419,2.187
C10,-2.075,0.542,-1.620
C11,-2.294,-0.904,-1.840
C12,-2.438,-1.412,-3.252
C13,-3.636,-1.365,-2.351
H14,-1.074,1.726,1.282
H15,1.182,1.574,-0.818
H16,1.086,2.801,0.439
H17,1.040,-0.944,0.201
H18,2.325,-2.407,1.719
H19,3.665,-1.421,3.553
H20,3.715,1.036,3.850
H21,2.442,2.493,2.316
H22,-2.557,1.222,-2.318
H23,-1.794,-1.556,-1.138
H24,-2.376,-0.681,-4.045
H25,-2.014,-2.375,-3.486
H26,-4.025,-2.296,-1.968
H27,-4.377,-0.602,-2.538

Bonds of each atom but hydrogen, with their lengths:
C1: C2 1.308, C10 1.310
C2: C1 1.308, C3 1.508, H14 1.085
C3: C2 1.508, C4 1.510, H15 1.090, H16 1.091
C4: C3 1.510, C5 1.397, C9 1.393
C5: C4 1.397, C6 1.388, H17 1.082
C6: C5 1.388, C7 1.394, H18 1.081
C7: C6 1.394, C8 1.388, H19 1.080
C8: C7 1.388, C9 1.393, H20 1.081
C9: C4 1.393, C8 1.393, H21 1.082
C10: C1 1.310, C11 1.479, H22 1.087
C11: C10 1.479, C12 1.507, C13 1.508, H23 1.081
C12: C11 1.507, C13 1.500, H24 1.080, H25 1.078
C13: C11 1.508, C12 1.500, H26 1.079, H27 1.080

Double bonds: C1=C2, C1=C10
Aromatic bonds: C4:C5, C4:C9, C5:C6, C6:C7, C7:C8, C8:C9

SMILES: C(=CCc1ccccc1)=CC1CC1

atom,x (Å),y (Å),z (Å)
Cl1,0.510,2.827,4.451
C2,0.479,1.989,2.881
C3,-0.587,0.913,2.909
O4,-0.625,0.242,1.659
C5,0.332,-0.714,1.505
C6,0.684,-1.243,0.327
C7,0.211,-0.921,-1.018
C8,0.785,-1.607,-2.095
C9,0.397,-1.350,-3.403
C10,-0.580,-0.395,-3.664
C11,-1.162,0.291,-2.603
C12,-0.777,0.035,-1.294
H13,1.465,1.565,2.712
H14,0.264,2.725,2.113
H15,-1.569,1.355,3.056
H16,-0.395,0.206,3.720
H17,0.790,-1.061,2.426
H18,1.433,-2.022,0.392
H19,1.547,-2.351,-1.899
H20,0.856,-1.894,-4.217
H21,-0.886,-0.191,-4.679
H22,-1.927,1.031,-2.797
H23,-1.243,0.570,-0.482

Bonds of each atom but hydrogen, with their lengths:
Cl1: C2 1.780
C2: Cl1 1.780, C3 1.515, H13 1.087, H14 1.085
C3: C2 1.515, O4 1.419, H15 1.087, H16 1.093
O4: C3 1.419, C5 1.361
C5: O4 1.361, C6 1.338, H17 1.086
C6: C5 1.338, C7 1.462, H18 1.083
C7: C6 1.462, C8 1.400, C12 1.402
C8: C7 1.400, C9 1.388, H19 1.083
C9: C8 1.388, C10 1.391, H20 1.081
C10: C9 1.391, C11 1.391, H21 1.080
C11: C10 1.391, C12 1.388, H22 1.082
C12: C7 1.402, C11 1.388, H23 1.078

Double bond: C5=C6
Aromatic bonds: C7:C8, C7:C12, C8:C9, C9:C10, C10:C11, C11:C12

SMILES: ClCCO/C=C\c1ccccc1

atom,x (Å),y (Å),z (Å)
N1,-2.239,-4.794,1.224
C2,-1.178,-4.336,1.224
C3,0.165,-3.748,1.218
C4,0.171,-2.350,0.648
C5,0.365,-2.142,-0.713
C6,0.355,-0.853,-1.235
C7,0.152,0.257,-0.416
C8,0.150,1.639,-0.986
C9,-1.041,2.593,-0.710
C10,-0.035,3.763,-0.674
C11,1.073,2.730,-0.384
C12,-0.042,0.036,0.950
C13,-0.033,-1.247,1.476
H14,0.537,-3.746,2.242
H15,0.816,-4.401,0.637
H16,0.523,-2.987,-1.369
H17,0.509,-0.706,-2.296
H18,0.319,1.586,-2.063
H19,-1.846,2.617,-1.441
H20,-1.460,2.405,0.277
H21,-0.199,4.554,0.052
H22,0.089,4.206,-1.661
H23,1.195,2.576,0.688
H24,2.051,2.868,-0.838
H25,-0.200,0.877,1.613
H26,-0.188,-1.397,2.537

Bonds of each atom but hydrogen, with their lengths:
N1: C2 1.156
C2: N1 1.156, C3 1.466
C3: C2 1.466, C4 1.510, H14 1.089, H15 1.090
C4: C3 1.510, C5 1.390, C13 1.394
C5: C4 1.390, C6 1.391, H16 1.081
C6: C5 1.391, C7 1.394, H17 1.082
C7: C6 1.394, C8 1.495, C12 1.397
C8: C7 1.495, C9 1.551, C11 1.551, H18 1.091
C9: C8 1.551, C10 1.543, H19 1.088, H20 1.089
C10: C9 1.543, C11 1.542, H21 1.086, H22 1.089
C11: C8 1.551, C10 1.542, H23 1.090, H24 1.087
C12: C7 1.397, C13 1.387, H25 1.083
C13: C4 1.394, C12 1.387, H26 1.083

Triple bond: N1#C2
Aromatic bonds: C4:C5, C4:C13, C5:C6, C6:C7, C7:C12, C12:C13

SMILES: N#CCc1ccc(C2CCC2)cc1

atom,x (Å),y (Å),z (Å)
C1,1.050,3.933,-2.004
O2,1.520,2.601,-2.078
C3,0.757,1.647,-1.484
C4,1.250,0.342,-1.560
C5,0.547,-0.698,-0.982
C6,-0.663,-0.469,-0.319
C7,-1.415,-1.623,0.303
C8,-0.615,-2.294,1.378
N9,-0.113,-3.440,1.121
O10,0.655,-3.943,2.162
C11,-0.391,-1.574,2.697
F12,-1.074,-0.424,2.717
F13,-0.815,-2.297,3.732
F14,0.891,-1.277,2.895
C15,-1.139,0.831,-0.250
C16,-0.443,1.894,-0.827
H17,0.968,4.264,-0.968
H18,0.081,4.038,-2.496
H19,1.786,4.539,-2.522
H20,2.185,0.171,-2.073
H21,0.941,-1.705,-1.040
H22,-1.636,-2.382,-0.446
H23,-2.360,-1.269,0.714
H24,0.944,-4.790,1.817
H25,-2.068,1.033,0.269
H26,-0.846,2.892,-0.752

Bonds of each atom but hydrogen, with their lengths:
C1: O2 1.414, H17 1.091, H18 1.092, H19 1.085
O2: C1 1.414, C3 1.358
C3: O2 1.358, C4 1.397, C16 1.390
C4: C3 1.397, C5 1.382, H20 1.080
C5: C4 1.382, C6 1.399, H21 1.083
C6: C5 1.399, C7 1.511, C15 1.386
C7: C6 1.511, C8 1.499, H22 1.089, H23 1.090
C8: C7 1.499, N9 1.277, C11 1.519
N9: C8 1.277, O10 1.388
O10: N9 1.388, H24 0.959
C11: C8 1.519, F12 1.338, F13 1.332, F14 1.331
F12: C11 1.338
F13: C11 1.332
F14: C11 1.331
C15: C6 1.386, C16 1.395, H25 1.083
C16: C3 1.390, C15 1.395, H26 1.079

Double bond: C8=N9
Aromatic bonds: C3:C4, C3:C16, C4:C5, C5:C6, C6:C15, C15:C16

SMILES: COc1ccc(C/C(=N/O)C(F)(F)F)cc1

atom,x (Å),y (Å),z (Å)
C1,-2.129,0.331,-0.987
O2,-1.015,1.213,-0.957
C3,0.174,0.636,-1.400
N4,0.772,-0.291,-0.421
C5,0.517,-1.681,-0.597
O6,-0.178,-2.061,-1.496
O7,1.086,-2.507,0.264
S8,1.458,0.409,0.918
C9,0.106,0.718,1.997
O10,2.296,-0.583,1.532
O11,2.011,1.652,0.512
H12,-2.027,-0.469,-0.252
H13,-3.002,0.932,-0.752
H14,-2.242,-0.120,-1.973
H15,0.875,1.448,-1.550
H16,0.031,0.054,-2.307
H17,1.692,-2.022,0.858
H18,-0.358,-0.231,2.253
H19,-0.587,1.375,1.480
H20,0.520,1.194,2.883

Bonds of each atom but hydrogen, with their lengths:
C1: O2 1.421, H12 1.091, H13 1.086, H14 1.090
O2: C1 1.421, C3 1.394
C3: O2 1.394, N4 1.475, H15 1.083, H16 1.087
N4: C3 1.475, C5 1.424, S8 1.659
C5: N4 1.424, O6 1.198, O7 1.322
O6: C5 1.198
O7: C5 1.322, H17 0.977
S8: N4 1.659, C9 1.757, O10 1.436, O11 1.420
C9: S8 1.757, H18 1.087, H19 1.086, H20 1.088
O10: S8 1.436
O11: S8 1.420

Double bonds: C5=O6, S8=O10, S8=O11

SMILES: COCN(C(=O)O)S(C)(=O)=O

atom,x (Å),y (Å),z (Å)
C1,-0.889,-3.491,-0.094
O2,-0.510,-2.134,0.169
C3,-0.406,-1.380,-0.917
O4,-0.602,-1.763,-2.044
C5,-0.012,0.037,-0.611
C6,0.124,0.926,-1.667
C7,0.497,2.221,-1.339
N8,0.710,2.603,-0.080
C9,0.540,1.667,0.857
C10,0.725,2.095,2.284
F11,-0.497,2.522,2.783
N12,0.195,0.394,0.656
H13,-1.850,-3.520,-0.600
H14,-0.142,-3.975,-0.719
H15,-0.947,-3.967,0.877
H16,-0.050,0.607,-2.682
H17,0.635,2.975,-2.102
H18,1.059,1.255,2.887
H19,1.420,2.928,2.340

Bonds of each atom but hydrogen, with their lengths:
C1: O2 1.433, H13 1.086, H14 1.088, H15 1.083
O2: C1 1.433, C3 1.326
C3: O2 1.326, O4 1.206, C5 1.502
O4: C3 1.206
C5: C3 1.502, C6 1.387, N12 1.333
C6: C5 1.387, C7 1.387, H16 1.078
C7: C6 1.387, N8 1.333, H17 1.082
N8: C7 1.333, C9 1.335
C9: N8 1.335, C10 1.501, N12 1.334
C10: C9 1.501, F11 1.387, H18 1.087, H19 1.086
F11: C10 1.387
N12: C5 1.333, C9 1.334

Double bond: C3=O4
Aromatic bonds: C5:C6, C5:N12, C6:C7, C7:N8, N8:C9, C9:N12

SMILES: COC(=O)c1ccnc(CF)n1